## Calculated enthalpies of isomers of C6H12SSi (isolated molecules, 298.15 K, from a machine-learned potential, ±0.008 eV)

| isomer | enthalpy above the lowest of these (eV) |
| --- | --- |
| CS/C=C\[C@@H]1C[C@H]1[SiH3] | 0.000 |
| CS/C=C/[C@@H]1C[C@H]1[SiH3] | 0.015 |
| CS/C=C\[C@@H]1C[C@@H]1[SiH3] | 0.041 |
| CS/C=C/[C@@H]1C[C@@H]1[SiH3] | 0.062 |